# Calculated electron affinities of radicals (isolated molecules, 298.15 K, ±1.9 kJ/mol)

radical,anion,electron affinity (kJ/mol)
CSCNC(=O)[CH]N,CSCNC(=O)[CH-]N,105
CSC[N]C(=O)CN,CSC[N-]C(=O)CN,292